Enthalpies of isomers, calculated (isolated molecules, 298.15 K)

**C11H15NO (±0.6 kcal/mol)**

| isomer | ΔH relative to the lowest isomer listed (kcal/mol) |
| --- | --- |
| O[C@@H]1CCC[C@H](c2ccccc2)N1 | 0.0 |
| c1cc(COCC2CCC2)ccn1 | 37.6 |

**C8H14BrNOS (±0.5 kcal/mol)**

| isomer | ΔH relative to the lowest isomer listed (kcal/mol) |
| --- | --- |
| CC(=O)N[C@@]1(Br)CCC[C@@H](C)S1 | 0.0 |
| Br[C@@]12CCCCS[C@@H]1OCNC2 | 28.5 |
| CS[C@H]1CC[C@@H](/C(Br)=N/O)CC1 | 47.3 |

**C8H9F3O2 (±0.2 kcal/mol)**

| isomer | ΔH relative to the lowest isomer listed (kcal/mol) |
| --- | --- |
| CC(=O)C/C=C\[C@@H](C=O)C(F)(F)F | 0.0 |
| CC(=O)C/C=C/[C@@H](C=O)C(F)(F)F | 0.3 |

**C4H8S (±0.2 kcal/mol)**

| isomer | ΔH relative to the lowest isomer listed (kcal/mol) |
| --- | --- |
| CCC(C)=S | 0.0 |
| C=C(C)CS | 2.1 |
| CC(C)C=S | 3.1 |
| C/C=C/CS | 3.2 |
| CC/C=C\S | 3.7 |
| C=C(C)SC | 4.4 |
| CCCC=S | 4.8 |
| C/C=C\SC | 4.9 |
| C=CCCS | 5.5 |
| C=CCSC | 6.7 |
| C[C@@H]1C[C@H]1S | 10.3 |
| SCC1CC1 | 11.5 |